**Bond dissociation enthalpies (computed, isolated molecules, 298.15 K, ±2 kJ/mol)**

**NC(=O)c1cccc(NCS)c1**

| bond | radicals formed | bond dissociation enthalpy (kJ/mol) |
| --- | --- | --- |
| C-N | [NH2] + O=[C]c1cccc(NCS)c1 | 411 |
| C-C | N[C]=O + SCNc1c[c]ccc1 | 422 |
| C-N | NC(=O)c1c[c]ccc1 + [NH]CS | 426 |
| C-N | [NH]c1cccc(C(N)=O)c1 + [CH2]S | 288 |
| C-S | [CH2]Nc1cccc(C(N)=O)c1 + [SH] | 280 |
| N-H | [NH]C(=O)c1cccc(NCS)c1 + [H] | 464 |
| C-H | NC(=O)c1[c]ccc(NCS)c1 + [H] | 468 |
| C-H | NC(=O)c1c[c]cc(NCS)c1 + [H] | 472 |
| C-H | NC(=O)c1cc[c]c(NCS)c1 + [H] | 471 |
| N-H | NC(=O)c1cccc([N]CS)c1 + [H] | 378 |
| C-H | NC(=O)c1cccc(N[CH]S)c1 + [H] | 374 |
| S-H | NC(=O)c1cccc(NC[S])c1 + [H] | 368 |
| C-H | NC(=O)c1[c]c(NCS)ccc1 + [H] | 465 |

**NCCNc1cccc(-c2ccccc2)c1**

| bond | radicals formed | bond dissociation enthalpy (kJ/mol) |
| --- | --- | --- |
| C-N | [NH2] + [CH2]CNc1cccc(-c2ccccc2)c1 | 368 |
| C-C | [CH2]N + [CH2]Nc1cccc(-c2ccccc2)c1 | 316 |
| C-N | [CH2]CN + [NH]c1cccc(-c2ccccc2)c1 | 317 |
| C-N | [NH]CCN + [c]1cccc(-c2ccccc2)c1 | 424 |
| C-C | NCCNc1c[c]ccc1 + [c]1ccccc1 | 493 |
| N-H | [NH]CCNc1cccc(-c2ccccc2)c1 + [H] | 420 |
| C-H | N[CH]CNc1cccc(-c2ccccc2)c1 + [H] | 391 |
| C-H | NC[CH]Nc1cccc(-c2ccccc2)c1 + [H] | 377 |
| N-H | NCC[N]c1cccc(-c2ccccc2)c1 + [H] | 373 |
| C-H | NCCNc1[c]ccc(-c2ccccc2)c1 + [H] | 472 |
| C-H | NCCNc1c[c]cc(-c2ccccc2)c1 + [H] | 470 |
| C-H | NCCNc1cc[c]c(-c2ccccc2)c1 + [H] | 475 |
| C-H | NCCNc1cccc(-c2[c]cccc2)c1 + [H] | 471 |
| C-H | NCCNc1cccc(-c2c[c]ccc2)c1 + [H] | 470 |
| C-H | NCCNc1cccc(-c2cc[c]cc2)c1 + [H] | 472 |
| C-H | NCCNc1[c]c(-c2ccccc2)ccc1 + [H] | 470 |

**NCCNc1cccc(C(=O)O)c1**

| bond | radicals formed | bond dissociation enthalpy (kJ/mol) |
| --- | --- | --- |
| C-N | [NH2] + [CH2]CNc1cccc(C(=O)O)c1 | 367 |
| C-C | [CH2]N + [CH2]Nc1cccc(C(=O)O)c1 | 317 |
| C-N | [CH2]CN + [NH]c1cccc(C(=O)O)c1 | 321 |
| C-N | [NH]CCN + O=C(O)c1c[c]ccc1 | 427 |
| C-C | NCCNc1c[c]ccc1 + O=[C]O | 447 |
| C-O | NCCNc1cccc([C]=O)c1 + [OH] | 456 |
| N-H | [NH]CCNc1cccc(C(=O)O)c1 + [H] | 420 |
| C-H | N[CH]CNc1cccc(C(=O)O)c1 + [H] | 392 |
| C-H | NC[CH]Nc1cccc(C(=O)O)c1 + [H] | 377 |
| N-H | NCC[N]c1cccc(C(=O)O)c1 + [H] | 376 |
| C-H | NCCNc1[c]ccc(C(=O)O)c1 + [H] | 473 |
| C-H | NCCNc1c[c]cc(C(=O)O)c1 + [H] | 470 |
| C-H | NCCNc1cc[c]c(C(=O)O)c1 + [H] | 481 |
| O-H | NCCNc1cccc(C([O])=O)c1 + [H] | 454 |
| C-H | NCCNc1[c]c(C(=O)O)ccc1 + [H] | 475 |

**NCCNc1cccc(C2CC2)c1**

| bond | radicals formed | bond dissociation enthalpy (kJ/mol) |
| --- | --- | --- |
| C-N | [NH2] + [CH2]CNc1cccc(C2CC2)c1 | 363 |
| C-C | [CH2]N + [CH2]Nc1cccc(C2CC2)c1 | 311 |
| C-N | [CH2]CN + [NH]c1cccc(C2CC2)c1 | 310 |
| C-N | [NH]CCN + [c]1cccc(C2CC2)c1 | 418 |
| C-C | NCCNc1c[c]ccc1 + [CH]1CC1 | 465 |
| N-H | [NH]CCNc1cccc(C2CC2)c1 + [H] | 420 |
| C-H | N[CH]CNc1cccc(C2CC2)c1 + [H] | 387 |
| C-H | NC[CH]Nc1cccc(C2CC2)c1 + [H] | 376 |
| N-H | NCC[N]c1cccc(C2CC2)c1 + [H] | 371 |
| C-H | NCCNc1[c]ccc(C2CC2)c1 + [H] | 472 |
| C-H | NCCNc1c[c]cc(C2CC2)c1 + [H] | 465 |
| C-H | NCCNc1cc[c]c(C2CC2)c1 + [H] | 476 |
| C-H | NCCNc1cccc([C]2CC2)c1 + [H] | 404 |
| C-H | NCCNc1cccc(C2[CH]C2)c1 + [H] | 452 |
| C-H | NCCNc1[c]c(C2CC2)ccc1 + [H] | 468 |

**NCCNc1cccc(CN)c1**

| bond | radicals formed | bond dissociation enthalpy (kJ/mol) |
| --- | --- | --- |
| C-N | [NH2] + [CH2]CNc1cccc(CN)c1 | 367 |
| C-C | [CH2]N + [CH2]Nc1cccc(CN)c1 | 315 |
| C-N | [CH2]CN + [NH]c1cccc(CN)c1 | 314 |
| C-N | [NH]CCN + NCc1c[c]ccc1 | 423 |
| C-C | NCCNc1c[c]ccc1 + [CH2]N | 397 |
| C-N | [CH2]c1cccc(NCCN)c1 + [NH2] | 306 |
| N-H | [NH]CCNc1cccc(CN)c1 + [H] | 420 |
| C-H | N[CH]CNc1cccc(CN)c1 + [H] | 388 |
| C-H | NC[CH]Nc1cccc(CN)c1 + [H] | 377 |
| N-H | NCC[N]c1cccc(CN)c1 + [H] | 372 |
| C-H | NCCNc1[c]ccc(CN)c1 + [H] | 472 |
| C-H | NCCNc1c[c]cc(CN)c1 + [H] | 469 |
| C-H | NCCNc1cc[c]c(CN)c1 + [H] | 475 |
| C-H | N[CH]c1cccc(NCCN)c1 + [H] | 338 |
| N-H | [NH]Cc1cccc(NCCN)c1 + [H] | 419 |
| C-H | NCCNc1[c]c(CN)ccc1 + [H] | 470 |

**NCCNc1cccc(CO)c1**

| bond | radicals formed | bond dissociation enthalpy (kJ/mol) |
| --- | --- | --- |
| C-N | [NH2] + [CH2]CNc1cccc(CO)c1 | 368 |
| C-C | [CH2]N + [CH2]Nc1cccc(CO)c1 | 316 |
| C-N | [CH2]CN + [NH]c1cccc(CO)c1 | 316 |
| C-N | [NH]CCN + OCc1c[c]ccc1 | 424 |
| C-C | NCCNc1c[c]ccc1 + [CH2]O | 415 |
| C-O | [CH2]c1cccc(NCCN)c1 + [OH] | 342 |
| N-H | [NH]CCNc1cccc(CO)c1 + [H] | 421 |
| C-H | N[CH]CNc1cccc(CO)c1 + [H] | 392 |
| C-H | NC[CH]Nc1cccc(CO)c1 + [H] | 378 |
| N-H | NCC[N]c1cccc(CO)c1 + [H] | 373 |
| C-H | NCCNc1[c]ccc(CO)c1 + [H] | 473 |
| C-H | NCCNc1c[c]cc(CO)c1 + [H] | 470 |
| C-H | NCCNc1cc[c]c(CO)c1 + [H] | 476 |
| C-H | NCCNc1cccc([CH]O)c1 + [H] | 350 |
| O-H | NCCNc1cccc(C[O])c1 + [H] | 438 |
| C-H | NCCNc1[c]c(CO)ccc1 + [H] | 474 |

**NCCNc1cccc(F)c1**

| bond | radicals formed | bond dissociation enthalpy (kJ/mol) |
| --- | --- | --- |
| C-N | [NH2] + [CH2]CNc1cccc(F)c1 | 369 |
| C-C | [CH2]N + [CH2]Nc1cccc(F)c1 | 317 |
| C-N | [CH2]CN + [NH]c1cccc(F)c1 | 320 |
| C-N | [NH]CCN + Fc1c[c]ccc1 | 427 |
| C-F | NCCNc1c[c]ccc1 + [F] | 531 |
| N-H | [NH]CCNc1cccc(F)c1 + [H] | 421 |
| C-H | N[CH]CNc1cccc(F)c1 + [H] | 389 |
| C-H | NC[CH]Nc1cccc(F)c1 + [H] | 378 |
| N-H | NCC[N]c1cccc(F)c1 + [H] | 377 |
| C-H | NCCNc1[c]ccc(F)c1 + [H] | 478 |
| C-H | NCCNc1c[c]cc(F)c1 + [H] | 471 |
| C-H | NCCNc1cc[c]c(F)c1 + [H] | 486 |
| C-H | NCCNc1[c]c(F)ccc1 + [H] | 482 |

**NCCNc1cccc(O)c1**

| bond | radicals formed | bond dissociation enthalpy (kJ/mol) |
| --- | --- | --- |
| C-N | [NH2] + [CH2]CNc1cccc(O)c1 | 367 |
| C-C | [CH2]N + [CH2]Nc1cccc(O)c1 | 316 |
| C-N | [CH2]CN + [NH]c1cccc(O)c1 | 316 |
| C-N | [NH]CCN + Oc1c[c]ccc1 | 425 |
| C-O | NCCNc1c[c]ccc1 + [OH] | 467 |
| N-H | [NH]CCNc1cccc(O)c1 + [H] | 421 |
| C-H | N[CH]CNc1cccc(O)c1 + [H] | 391 |
| C-H | NC[CH]Nc1cccc(O)c1 + [H] | 378 |
| N-H | NCC[N]c1cccc(O)c1 + [H] | 373 |
| C-H | NCCNc1[c]ccc(O)c1 + [H] | 476 |
| C-H | NCCNc1c[c]cc(O)c1 + [H] | 470 |
| C-H | NCCNc1cc[c]c(O)c1 + [H] | 478 |
| O-H | NCCNc1cccc([O])c1 + [H] | 359 |
| C-H | NCCNc1[c]c(O)ccc1 + [H] | 476 |